Computed proton affinities (isolated molecules, 298.15 K, from a machine-learned potential, ±2 kJ/mol)

**NS(=O)(=O)c1cnn[nH]1**

ion formed	atom	proton affinity (kJ/mol)
NS(=O)(=O)c1c[nH+]n[nH]1	N	875
NS(=O)(=O)c1cn[nH+][nH]1	N	826
NS(=O)(=[OH+])c1cnn[nH]1	O	751

**COOCCCN**

ion formed	atom	proton affinity (kJ/mol)
COOCCC[NH3+]	N	965

**CC1CC(Cc2ccccc2)OC1=O**

ion formed	atom	proton affinity (kJ/mol)
CC1CC(Cc2ccccc2)OC1=[OH+]	O	873
CC1CC(Cc2ccccc2)[OH+]C1=O	O	803

**CC(=O)NCOC(=O)c1cccc(N)c1**

ion formed	atom	proton affinity (kJ/mol)
CC(=O)NCOC(=[OH+])c1cccc(N)c1	O	922
CC(=[OH+])NCOC(=O)c1cccc(N)c1	O	894
CC(=O)NCOC(=O)c1cccc([NH3+])c1	N	876

**CC#CC1C=CC(CCO)C=C1**

ion formed	atom	proton affinity (kJ/mol)
CC#CC1C=CC(CC[OH2+])C=C1	O	874

**C[Si](C)(C)CC(C=O)CC#N**

ion formed	atom	proton affinity (kJ/mol)
C[Si](C)(C)CC(C=O)CC#[NH+]	N	823
C[Si](C)(C)CC(C=[OH+])CC#N	O	804

**Sc1ccc2cc(Br)oc2c1**

ion formed	atom	proton affinity (kJ/mol)
[SH2+]c1ccc2cc(Br)oc2c1	S	795

**C=C(OC)C1CO1**

ion formed	atom	proton affinity (kJ/mol)
C=C(OC)C1C[OH+]1	O	827
C=C([OH+]C)C1CO1	O	802